## Computed conformers (gas phase, atoms numbered as in the SMILES, hydrogens last, from a machine-learned potential, ±0.4 kJ/mol)

### O=C(NC1CCCCCC1)c1cccc2nnccc12

| conformer | shape | energy above the lowest (kJ/mol) |
| --- | --- | --- |
| 1 | O1-C2-N3-C4 -1°; C2-N3-C4-C5 76°; O1-C2-C11-C12 -138° | 0.00 |
| 2 | O1-C2-N3-C4 -1°; C2-N3-C4-C5 151°; O1-C2-C11-C12 139° | 0.24 |
| 3 | O1-C2-N3-C4 -5°; C2-N3-C4-C5 155°; O1-C2-C11-C12 -140° | 0.80 |
| 4 | O1-C2-N3-C4 -4°; C2-N3-C4-C5 -74°; O1-C2-C11-C12 41° | 4.26 |
| 5 | O1-C2-N3-C4 1°; C2-N3-C4-C5 -59°; O1-C2-C11-C12 138° | 6.26 |

### O=C(NC1CCCCCC1)c1ccccc1

| conformer | shape | energy above the lowest (kJ/mol) |
| --- | --- | --- |
| 1 | O1-C2-N3-C4 2°; C2-N3-C4-C5 -76°; O1-C2-C11-C12 160° | 0.00 |
| 2 | O1-C2-N3-C4 -5°; C2-N3-C4-C5 -77°; O1-C2-C11-C12 19° | 0.06 |
| 3 | O1-C2-N3-C4 4°; C2-N3-C4-C5 -163°; O1-C2-C11-C12 -20° | 1.79 |
| 4 | O1-C2-N3-C4 5°; C2-N3-C4-C5 -157°; O1-C2-C11-C12 -23° | 2.56 |
| 5 | O1-C2-N3-C4 -1°; C2-N3-C4-C5 -69°; O1-C2-C11-C12 157° | 3.12 |

### O=C(NC1CCCCCC1)c1cnn(C(F)F)c1

| conformer | shape | energy above the lowest (kJ/mol) |
| --- | --- | --- |
| 1 | O1-C2-N3-C4 0°; C2-N3-C4-C5 -155°; O1-C2-C11-C12 -179°; N13-N14-C15-F16 130° | 0.00 |
| 2 | O1-C2-N3-C4 -4°; C2-N3-C4-C5 -74°; O1-C2-C11-C12 -178°; N13-N14-C15-F16 128° | 0.01 |
| 3 | O1-C2-N3-C4 -2°; C2-N3-C4-C5 -72°; O1-C2-C11-C12 -171°; N13-N14-C15-F16 137° | 2.10 |
| 4 | O1-C2-N3-C4 -1°; C2-N3-C4-C5 -156°; O1-C2-C11-C12 11°; N13-N14-C15-F16 116° | 2.41 |
| 5 | O1-C2-N3-C4 -3°; C2-N3-C4-C5 -75°; O1-C2-C11-C12 -6°; N13-N14-C15-F16 107° | 2.72 |

### O=C(N[C@H]1CCCCC[C@H]1F)c1cc2c(nn1)CCCC2

| conformer | shape | energy above the lowest (kJ/mol) |
| --- | --- | --- |
| 1 | O1-C2-N3-C4 -1°; C2-N3-C4-C5 156°; O1-C2-C12-C13 -1° | 0.00 |
| 2 | O1-C2-N3-C4 -7°; C2-N3-C4-C5 152°; O1-C2-C12-C13 -2° | 5.95 |
| 3 | O1-C2-N3-C4 -5°; C2-N3-C4-C5 80°; O1-C2-C12-C13 2° | 7.09 |
| 4 | O1-C2-N3-C4 4°; C2-N3-C4-C5 88°; O1-C2-C12-C13 1° | 9.38 |

### O=C(N[C@H]1CCCCC[C@@H]1F)c1cc2c(nn1)CCCC2

| conformer | shape | energy above the lowest (kJ/mol) |
| --- | --- | --- |
| 1 | O1-C2-N3-C4 0°; C2-N3-C4-C5 78°; O1-C2-C12-C13 3° | 0.00 |
| 2 | O1-C2-N3-C4 1°; C2-N3-C4-C5 155°; O1-C2-C12-C13 0° | 4.94 |
| 3 | O1-C2-N3-C4 -2°; C2-N3-C4-C5 79°; O1-C2-C12-C13 3° | 13.29 |
| 4 | O1-C2-N3-C4 -2°; C2-N3-C4-C5 -65°; O1-C2-C12-C13 0° | 15.60 |

### O=C(N[C@H]1CCCCC[C@@H]1NC(=O)c1ncsn1)c1ccnnn1

| conformer | shape | energy above the lowest (kJ/mol) |
| --- | --- | --- |
| 1 | O1-C2-N3-C4 -8°; C2-N3-C4-C5 154°; C9-C10-N11-C12 159°; C10-N11-C12-O13 -11°; N11-C12-C14-N15 4° | 0.00 |
| 2 | O1-C2-N3-C4 -8°; C2-N3-C4-C5 143°; C9-C10-N11-C12 142°; C10-N11-C12-O13 -11°; N11-C12-C14-N15 7° | 1.95 |
| 3 | O1-C2-N3-C4 1°; C2-N3-C4-C5 81°; C9-C10-N11-C12 80°; C10-N11-C12-O13 0°; N11-C12-C14-N15 2° | 7.06 |
| 4 | O1-C2-N3-C4 15°; C2-N3-C4-C5 -76°; C9-C10-N11-C12 -72°; C10-N11-C12-O13 15°; N11-C12-C14-N15 12° | 7.38 |
| 5 | O1-C2-N3-C4 1°; C2-N3-C4-C5 84°; C9-C10-N11-C12 77°; C10-N11-C12-O13 -2°; N11-C12-C14-N15 179° | 12.40 |